Reaction energies, computed (isolated molecules, 298.15 K, ±0.8 kcal/mol)

reaction: type | heat of reaction (kcal/mol) | ΔG (kcal/mol) | log10 K
O=C1CC(CO)CN1S → O=CC1CC(=O)N(S)C1 + hydrogen, [H][H]: loss of hydrogen from the alcohol | 17.7 | 9.3 | -6.8
O=C1CC(CO)CN1S + methane, C → CC1CC(=O)N(S)C1 + methanol, CO: exchange of groups with methane | 4.6 | 3.0 | -2.2
O=C1CC(CO)CN1S + chlorine, ClCl → O=C1CC(CO)C(Cl)N1S + hydrogen chloride, Cl: chlorination of a saturated carbon | -34.3 | -33.3 | 24.4
O=C1CC(CO)CN1S → C=C1CC(=O)N(S)C1 + water, O: loss of water | 9.0 | -2.4 | 1.7
O=C1CC(CO)CN1S + chlorine, ClCl → O=C1C(Cl)C(CO)CN1S + hydrogen chloride, Cl: chlorination of a saturated carbon | -26.6 | -26.0 | 19.0
O=C1CC(CO)CN1c1ccccc1 → C=C1CC(=O)N(c2ccccc2)C1 + water, O: loss of water | 9.0 | -2.3 | 1.7
O=C1CC(CO)CN1c1ccccc1 + chlorine, ClCl → O=C1CC(C(O)Cl)CN1c1ccccc1 + hydrogen chloride, Cl: chlorination of a saturated carbon | -33.5 | -32.7 | 24.0
O=C1CC(CO)CN1c1ccccc1 + methane, C → CC1CC(=O)N(c2ccccc2)C1 + methanol, CO: exchange of groups with methane | 5.9 | 4.0 | -2.9
O=C1CC(CO)CN1c1ccccc1 → O=CC1CC(=O)N(c2ccccc2)C1 + hydrogen, [H][H]: loss of hydrogen from the alcohol | 18.9 | 10.2 | -7.4
O=C1CC(CO)CN1c1ccccc1 + nitric acid, O[N+](=O)[O-] → O=C1CC(CO)CN1c1ccccc1[N+](=O)[O-] + water, O: nitration of the aromatic ring with nitric acid | -25.4 | -23.4 | 17.1
O=C1CC(CO)CN1c1ccccc1 + chlorine, ClCl → O=C1CC(CO)CN1c1cccc(Cl)c1 + hydrogen chloride, Cl: chlorination of the aromatic ring | -29.2 | -28.7 | 21.1
O=C1CC(CO)CN1c1ccccc1 + chlorine, ClCl → O=C1CC(CO)CN1c1ccc(Cl)cc1 + hydrogen chloride, Cl: chlorination of the aromatic ring | -29.3 | -28.7 | 21.0
O=C1CC(CO)CN1c1ccccc1 + chlorine, ClCl → O=C1CC(Cl)(CO)CN1c1ccccc1 + hydrogen chloride, Cl: chlorination of a saturated carbon | -31.8 | -30.7 | 22.5